Enthalpies of isomers (calculated, isolated molecules, 298.15 K, ±1.1 kJ/mol)

**C8H10F2O2**

{"isomer": "C=CC/C(O)=C/C(=O)CC(F)F", "relative_enthalpy_kj_per_mol": 0}
{"isomer": "C=CC/C(O)=C\\C(=O)CC(F)F", "relative_enthalpy_kj_per_mol": 37}

**C14H14O2**

{"isomer": "C#C/C=C/O[C@H](C=C)c1ccc(OC)cc1", "relative_enthalpy_kj_per_mol": 0}
{"isomer": "C#C/C=C\\O[C@H](C=C)c1ccc(OC)cc1", "relative_enthalpy_kj_per_mol": 2}

**C14H25N7O2Si**

{"isomer": "COC(=O)[C@H](N)N(C)[C@]1(/N=N/c2ncncn2)CC[C@H]1[Si](C)(C)C", "relative_enthalpy_kj_per_mol": 0}
{"isomer": "COC(=O)[C@H](N)N(C)[C@@]1(/N=N/c2ncncn2)CC[C@@H]1[Si](C)(C)C", "relative_enthalpy_kj_per_mol": 4}
{"isomer": "COC(=O)[C@H](N)N(C)[C@]1(/N=N\\c2ncncn2)CC[C@H]1[Si](C)(C)C", "relative_enthalpy_kj_per_mol": 47}